Electron affinities of radicals (computed, isolated molecules, 298.15 K, ±0.5 kcal/mol)

radical: anion, electron affinity (kcal/mol)
CN(C)C1[CH]C(=O)C=CC1: CN(C)C1[CH-]C(=O)C=CC1, 43.7
COC(=O)[C]1CC=CC(=O)C1: COC(=O)[C-]1CC=CC(=O)C1, 43.0
COC(=O)C1[CH]C(=O)C=CC1: COC(=O)C1[CH-]C(=O)C=CC1, 44.9
COC1[CH]C(=O)C=CC1: COC1[CH-]C(=O)C=CC1, 43.5
COCC1[CH]C(=O)C=CC1: COCC1[CH-]C(=O)C=CC1, 41.6
CP(C)C1[CH]C(=O)C=CC1: CP(C)C1[CH-]C(=O)C=CC1, 42.1
[CH2]S(=O)(=O)C1CC=CC(=O)C1: [CH2-]S(=O)(=O)C1CC=CC(=O)C1, 60.5
CS(=O)(=O)[C]1CC=CC(=O)C1: CS(=O)(=O)[C-]1CC=CC(=O)C1, 51.0
CS(=O)(=O)C1[CH]C(=O)C=CC1: CS(=O)(=O)C1[CH-]C(=O)C=CC1, 52.3
C[Si](C)(C)C1[CH]C(=O)C=CC1: C[Si](C)(C)C1[CH-]C(=O)C=CC1, 37.8
[NH]C1CC=CC(=O)C1: [NH-]C1CC=CC(=O)C1, 31.1
NC1[CH]C(=O)C=CC1: NC1[CH-]C(=O)C=CC1, 43.0
[NH]CC1CC=CC(=O)C1: [NH-]CC1CC=CC(=O)C1, 28.4
NCC1[CH]C(=O)C=CC1: NCC1[CH-]C(=O)C=CC1, 42.2
[NH]c1ccc(C2CC=CC(=O)C2)cc1: [NH-]c1ccc(C2CC=CC(=O)C2)cc1, 43.0
Nc1ccc(C2[CH]C(=O)C=CC2)cc1: Nc1ccc(C2[CH-]C(=O)C=CC2)cc1, 41.2
[O]B(O)C1CC=CC(=O)C1: O=C1C=CCC(B([O-])O)C1, 78.5
O=C1[CH]C(B(O)O)CC=C1: O=C1C=CCC(B(O)O)[CH-]1, 44.2
O=C1C=CC[C](C(=O)O)C1: O=C1C=CC[C-](C(=O)O)C1, 45.9
[O]C(=O)C1CC=CC(=O)C1: O=C1C=CCC(C(=O)[O-])C1, 87.6
O=C1[CH]C(C(=O)O)CC=C1: O=C1C=CCC(C(=O)O)[CH-]1, 48.4